# Effects of one substituent (computed, gas phase, 298.15 K, ±1.9 kJ/mol)

## Bond dissociation enthalpy

{"substituent": "methylthio", "molecule": "CSc1ccc(C(C)C)o1", "product": "CSc1c[c]c(C(C)C)o1 + [H]", "bond_dissociation_enthalpy_kj_per_mol": 499.6}
{"substituent": "methoxy", "molecule": "COc1ccc(C(C)C)o1", "product": "COc1c[c]c(C(C)C)o1 + [H]", "bond_dissociation_enthalpy_kj_per_mol": 499.7}
{"substituent": "methyl", "molecule": "Cc1ccc(C(C)C)o1", "product": "Cc1c[c]c(C(C)C)o1 + [H]", "bond_dissociation_enthalpy_kj_per_mol": 500.0}
{"substituent": "acetamido", "molecule": "CC(=O)Nc1ccc(C(C)C)o1", "product": "CC(=O)Nc1c[c]c(C(C)C)o1 + [H]", "bond_dissociation_enthalpy_kj_per_mol": 500.1}
{"substituent": "mercapto", "molecule": "CC(C)c1ccc(S)o1", "product": "CC(C)c1[c]cc(S)o1 + [H]", "bond_dissociation_enthalpy_kj_per_mol": 500.2}
{"substituent": "hydroxymethyl", "molecule": "CC(C)c1ccc(CO)o1", "product": "CC(C)c1[c]cc(CO)o1 + [H]", "bond_dissociation_enthalpy_kj_per_mol": 500.5}
{"substituent": "bromo", "molecule": "CC(C)c1ccc(Br)o1", "product": "CC(C)c1[c]cc(Br)o1 + [H]", "bond_dissociation_enthalpy_kj_per_mol": 501.0}
{"substituent": "H", "molecule": "CC(C)c1ccco1 (2-isopropylfuran)", "product": "CC(C)c1[c]cco1 + [H]", "bond_dissociation_enthalpy_kj_per_mol": 501.3}
{"substituent": "chloro", "molecule": "CC(C)c1ccc(Cl)o1", "product": "CC(C)c1[c]cc(Cl)o1 + [H]", "bond_dissociation_enthalpy_kj_per_mol": 501.4}
{"substituent": "carbamoyl", "molecule": "CC(C)c1ccc(C(N)=O)o1", "product": "CC(C)c1[c]cc(C(N)=O)o1 + [H]", "bond_dissociation_enthalpy_kj_per_mol": 502.2}
{"substituent": "methylsulfonyl", "molecule": "CC(C)c1ccc(S(C)(=O)=O)o1", "product": "CC(C)c1[c]cc(S(C)(=O)=O)o1 + [H]", "bond_dissociation_enthalpy_kj_per_mol": 502.4}
{"substituent": "carboxy", "molecule": "CC(C)c1ccc(C(=O)O)o1", "product": "CC(C)c1[c]cc(C(=O)O)o1 + [H]", "bond_dissociation_enthalpy_kj_per_mol": 502.6}

## Deprotonation enthalpy

{"substituent": "nitro", "molecule": "N=C=NC[N+](=O)[O-]", "product": "N=C=N[CH-][N+](=O)[O-]", "deprotonation_enthalpy_kj_per_mol": 1430.4}
{"substituent": "formyl", "molecule": "N=C=NCC=O", "product": "N=C=N[CH-]C=O", "deprotonation_enthalpy_kj_per_mol": 1460.3}
{"substituent": "acetyl", "molecule": "CC(=O)CN=C=N", "product": "CC(=O)[CH-]N=C=N", "deprotonation_enthalpy_kj_per_mol": 1480.3}
{"substituent": "carboxy", "molecule": "N=C=NCC(=O)O", "product": "N=C=N[CH-]C(=O)O", "deprotonation_enthalpy_kj_per_mol": 1484.8}
{"substituent": "cyano", "molecule": "N#CCN=C=N", "product": "N#C[CH-]N=C=N", "deprotonation_enthalpy_kj_per_mol": 1492.5}
{"substituent": "methylsulfonyl", "molecule": "CS(=O)(=O)CN=C=N", "product": "CS(=O)(=O)[CH-]N=C=N", "deprotonation_enthalpy_kj_per_mol": 1492.5}
{"substituent": "methoxycarbonyl", "molecule": "COC(=O)CN=C=N", "product": "COC(=O)[CH-]N=C=N", "deprotonation_enthalpy_kj_per_mol": 1494.7}
{"substituent": "carbamoyl", "molecule": "N=C=NCC(N)=O", "product": "N=C=N[CH-]C(N)=O", "deprotonation_enthalpy_kj_per_mol": 1507.2}
{"substituent": "methylsulfinyl", "molecule": "CS(=O)CN=C=N", "product": "CS(=O)[CH-]N=C=N", "deprotonation_enthalpy_kj_per_mol": 1523.6}

## Proton affinity

{"substituent": "bromo", "molecule": "O=P(O)(O)OCC(O)Br", "product": "O=P(O)(O)[OH+]CC(O)Br", "proton_affinity_kj_per_mol": 735.0}
{"substituent": "trifluoromethoxy", "molecule": "O=P(O)(O)OCC(O)OC(F)(F)F", "product": "O=P(O)(O)[OH+]CC(O)OC(F)(F)F", "proton_affinity_kj_per_mol": 736.2}
{"substituent": "4-cyanophenyl", "molecule": "N#Cc1ccc(C(O)COP(=O)(O)O)cc1", "product": "N#Cc1ccc(C(O)C[OH+]P(=O)(O)O)cc1", "proton_affinity_kj_per_mol": 754.8}
{"substituent": "ethynyl", "molecule": "C#CC(O)COP(=O)(O)O", "product": "C#CC(O)C[OH+]P(=O)(O)O", "proton_affinity_kj_per_mol": 759.4}
{"substituent": "dimethylphosphino", "molecule": "CP(C)C(O)COP(=O)(O)O", "product": "CP(C)C(O)C[OH+]P(=O)(O)O", "proton_affinity_kj_per_mol": 765.0}
{"substituent": "silyl", "molecule": "O=P(O)(O)OCC(O)[SiH3]", "product": "O=P(O)(O)[OH+]CC(O)[SiH3]", "proton_affinity_kj_per_mol": 765.7}
{"substituent": "formyl", "molecule": "O=CC(O)COP(=O)(O)O", "product": "O=CC(O)C[OH+]P(=O)(O)O", "proton_affinity_kj_per_mol": 771.4}
{"substituent": "4-fluorophenyl", "molecule": "O=P(O)(O)OCC(O)c1ccc(F)cc1", "product": "O=P(O)(O)[OH+]CC(O)c1ccc(F)cc1", "proton_affinity_kj_per_mol": 773.4}
{"substituent": "ethyl", "molecule": "CCC(O)COP(=O)(O)O", "product": "CCC(O)C[OH+]P(=O)(O)O", "proton_affinity_kj_per_mol": 774.5}
{"substituent": "4-chlorophenyl", "molecule": "O=P(O)(O)OCC(O)c1ccc(Cl)cc1", "product": "O=P(O)(O)[OH+]CC(O)c1ccc(Cl)cc1", "proton_affinity_kj_per_mol": 774.6}
{"substituent": "phenoxy", "molecule": "O=P(O)(O)OCC(O)Oc1ccccc1", "product": "O=P(O)(O)[OH+]CC(O)Oc1ccccc1", "proton_affinity_kj_per_mol": 775.7}
{"substituent": "tert-butyl", "molecule": "CC(C)(C)C(O)COP(=O)(O)O", "product": "CC(C)(C)C(O)C[OH+]P(=O)(O)O", "proton_affinity_kj_per_mol": 784.3}